Relaxed molecules, calculated positions (Å). Atoms in the order of the SMILES, hydrogens last

## O[C@@H](Br)[C@H](O)CC(F)F

atom x y z
O1 0.769 2.509 -0.008
C2 -0.047 1.415 -0.032
Br3 -1.210 1.442 -1.665
C4 0.757 0.120 -0.036
O5 1.724 0.186 -1.068
C6 -0.049 -1.167 -0.109
C7 -1.146 -1.245 0.917
F8 -1.676 -2.493 0.922
F9 -0.637 -1.020 2.162
H10 1.526 2.303 -0.572
H11 -0.756 1.486 0.786
H12 1.326 0.138 0.894
H13 1.253 0.143 -1.908
H14 0.626 -2.007 0.050
H15 -0.502 -1.270 -1.095
H16 -1.961 -0.539 0.760

Bonds of each atom but hydrogen, with their lengths:
O1: C2 1.365, H10 0.966
C2: O1 1.365, Br3 2.005, C4 1.524, H11 1.085
Br3: C2 2.005
C4: C2 1.524, O5 1.416, C6 1.520, H12 1.090
O5: C4 1.416, H13 0.964
C6: C4 1.520, C7 1.504, H14 1.089, H15 1.090
C7: C6 1.504, F8 1.356, F9 1.364, H16 1.090
F8: C7 1.356
F9: C7 1.364

## COC(C)(CC(C)C)OC

atom x y z
C1 -2.719 -0.372 -0.807
O2 -1.499 -0.540 -1.506
C3 -0.329 -0.457 -0.710
C4 0.809 -0.641 -1.697
C5 -0.264 0.876 0.030
C6 1.088 1.303 0.605
C7 0.958 2.721 1.155
C8 1.603 0.369 1.694
O9 -0.347 -1.457 0.289
C10 -0.389 -2.788 -0.192
H11 -3.506 -0.691 -1.484
H12 -2.745 -0.985 0.094
H13 -2.889 0.672 -0.534
H14 0.613 -1.498 -2.337
H15 0.890 0.240 -2.330
H16 1.750 -0.790 -1.171
H17 -0.992 0.847 0.845
H18 -0.596 1.639 -0.679
H19 1.819 1.328 -0.208
H20 0.228 2.748 1.965
H21 0.632 3.419 0.384
H22 1.910 3.073 1.552
H23 0.878 0.301 2.506
H24 1.767 -0.641 1.324
H25 2.539 0.747 2.105
H26 -1.180 -2.918 -0.931
H27 -0.591 -3.418 0.670
H28 0.564 -3.089 -0.632

Bonds of each atom but hydrogen, with their lengths:
C1: O2 1.416, H11 1.086, H12 1.090, H13 1.092
O2: C1 1.416, C3 1.418
C3: O2 1.418, C4 1.518, C5 1.526, O9 1.414
C4: C3 1.518, H14 1.087, H15 1.088, H16 1.088
C5: C3 1.526, C6 1.530, H17 1.093, H18 1.093
C6: C5 1.530, C7 1.526, C8 1.524, H19 1.094
C7: C6 1.526, H20 1.091, H21 1.090, H22 1.090
C8: C6 1.524, H23 1.091, H24 1.088, H25 1.090
O9: C3 1.414, C10 1.416
C10: O9 1.416, H26 1.090, H27 1.087, H28 1.092